Computed enthalpies of homolysis (gas phase, 298.15 K, machine-learned potential, ±0.5 kcal/mol):

O=C(O)c1ncccn1:

| bond | radicals formed | enthalpy of homolysis (kcal/mol) |
| --- | --- | --- |
| C-H | O=C(O)c1nc[c]cn1 + hydrogen atom, [H] | 115.2 |
| O-H | [O]C(=O)c1ncccn1 + hydrogen atom, [H] | 110.2 |
| C-O | O=[C]c1ncccn1 + hydroxyl radical, [OH] | 109.6 |
| C-H | O=C(O)c1n[c]ccn1 + hydrogen atom, [H] | 107.4 |
| C-C | O=[C]O + [c]1ncccn1 | 98.6 |

O=Cc1nccc(F)n1:

| bond | radicals formed | enthalpy of homolysis (kcal/mol) |
| --- | --- | --- |
| C-F | O=Cc1n[c]ccn1 + fluorine atom, [F] | 125.8 |
| C-H | O=Cc1nc[c]c(F)n1 + hydrogen atom, [H] | 116.7 |
| C-H | O=Cc1n[c]cc(F)n1 + hydrogen atom, [H] | 108.7 |
| C-H | O=[C]c1nccc(F)n1 + hydrogen atom, [H] | 91.7 |
| C-C | formyl radical, [CH]=O + Fc1ccn[c]n1 | 91.5 |